## Tautomeric equilibria, computed (gas phase, 298.15 K, ±0.3 to 0.7 kcal/mol)

tautomer A	tautomer B	ΔH (A to B) (kcal/mol)	ΔG (A to B) (kcal/mol)
CC(C)(C)COC(=O)C(O)C(N)=O	CC(C)(C)COC(O)=C(O)C(N)=O	13.7	13.1
CC(C)(C)COC(=O)C(O)C(N)=O	CC(C)(C)COC(O)C(=O)C(N)=O	17.4	17.1
CC(C)(C)COC(=O)C(O)C(N)=O	CC(C)(C)COC(=O)C(=O)C(N)O	21.7	20.8
CC(C)(C)COC(=O)C(O)C(N)=O	CC(C)(C)COC(=O)C(O)C(=N)O	13.3	13.4
[N-]=[N+]=NC(=O)C1CC(C(=O)O)CO1	[N-]=[N+]=NC(=O)C1CC(=C(O)O)CO1	25.6	24.6
[N-]=[N+]=NC(=O)C1CC(C(=O)O)CO1	[N-]=[N+]=NC(O)=C1CC(C(=O)O)CO1	17.3	16.1
[N-]=[N+]=NC(=O)C1CC(C(=O)O)CO1	[N-]=[N+]=NC(O)=C1CC(=C(O)O)CO1	42.3	40.5
O=C(CCc1ccccc1)CO[N+](=O)[O-]	O=[N+]([O-])OC=C(O)CCc1ccccc1	8.1	7.7
O=C(CCc1ccccc1)CO[N+](=O)[O-]	O=[N+]([O-])OCC(O)=CCc1ccccc1	10.1	10.1
O=C(CCl)c1cccc(-c2ccccc2)c1	OC(=CCl)c1cccc(-c2ccccc2)c1	6.5	6.7
COc1cocc1C(N)=O	COc1cocc1C(=N)O	12.1	12.5
NC(=O)CPO	NC(O)=CPO	20.9	21.1
NC(=O)CPO	N=C(O)CPO	14.5	14.9
NC(=O)COC(=O)CCO	NC(O)=COC(O)=CCO	51.8	50.7
NC(=O)COC(=O)CCO	N=C(O)COC(O)=CCO	38.1	37.3
NC(=O)COC(=O)CCO	N=C(O)COC(=O)CCO	12.9	12.5
NC(=O)COC(=O)CCO	NC(O)=COC(=O)CCO	24.7	23.8